**Geometry and vibrations, computed (gas phase, Å, at the energy minimum)**

**C[C@@H](c1ccccc1)c1nc[nH]n1, C10H11N3**

24
C[C@@H](c1ccccc1)c1nc[nH]n1 C10H11N3
C 1.23 -1.04 3.02
H -1.72 2.91 -2.42
C 1.33 -0.36 1.04
C -0.28 0.34 -0.73
H 1.83 0.46 -0.81
H 0.56 -2.32 -0.72
N 0.75 -1.32 1.83
C -2.80 1.40 -1.35
H 2.57 0.47 3.69
C -0.40 1.49 -1.51
C 1.09 -0.24 -0.43
H -3.59 -0.23 -0.20
H 1.11 -1.50 -2.19
C 1.27 -1.60 -1.12
H 1.01 -1.57 3.94
H 2.28 -1.98 -0.95
H -3.77 1.81 -1.58
H -1.37 -1.16 0.35
C -1.65 2.02 -1.81
C -2.69 0.25 -0.57
H 0.50 1.98 -1.87
N 2.05 0.02 2.96
N 2.13 0.47 1.69
C -1.45 -0.28 -0.26

Frequencies (harmonic, cm-1): 31, 45, 85, 159, 185, 235, 270, 304, 329, 411, 440, 538, 541, 604, 625, 679, 710, 721, 761, 805, 817, 861, 870, 932, 976, 990, 997, 1002, 1006, 1019, 1050, 1078, 1086, 1099, 1121, 1168, 1172, 1202, 1221, 1290, 1296, 1321, 1344, 1363, 1379, 1410, 1481, 1486, 1491, 1499, 1512, 1533, 1562, 1632, 1653, 3043, 3073, 3123, 3134, 3170, 3179, 3189, 3197, 3206, 3268, 3681
Zero-point energy: 123.9 kcal/mol
Entropy at 298.15 K (vibrations below 60 cm^-1 counted as 60): 431.4 J/(mol K)
Rotational constants (GHz): 1.667, 0.498, 0.480

**NCCNC(=O)[C@@H](N)F, C4H10FN3O**

19
NCCNC(=O)[C@@H](N)F C4H10FN3O
H 2.47 1.79 0.68
N 1.52 1.82 1.03
C -0.67 -1.09 -0.95
H 1.40 0.88 -1.53
H -0.36 2.43 0.42
N 0.01 -0.11 -0.32
F -2.15 -2.87 -0.51
H -0.28 1.31 -1.79
H 1.51 2.50 1.78
H 0.33 -0.26 0.62
C -0.95 -2.33 -0.09
N -0.93 -2.04 1.30
H -1.02 -2.88 1.85
H -0.18 -3.08 -0.30
C 0.61 2.21 -0.04
H 0.92 3.11 -0.58
C 0.45 1.07 -1.02
O -1.01 -1.05 -2.12
H -1.69 -1.41 1.54

Frequencies (harmonic, cm-1): 30, 51, 98, 112, 204, 264, 292, 300, 325, 377, 473, 489, 542, 581, 669, 806, 824, 845, 890, 925, 966, 1016, 1058, 1110, 1134, 1163, 1202, 1234, 1246, 1302, 1333, 1365, 1395, 1431, 1442, 1513, 1518, 1551, 1662, 1673, 1763, 3010, 3016, 3084, 3088, 3117, 3506, 3524, 3594, 3610, 3617
Zero-point energy: 100.6 kcal/mol
Entropy at 298.15 K (vibrations below 60 cm^-1 counted as 60): 414.9 J/(mol K)
Rotational constants (GHz): 3.096, 0.833, 0.688

**C#CCNC(=O)NCCO, C6H10N2O2**

20
C#CCNC(=O)NCCO C6H10N2O2
N 1.18 0.44 0.46
C -1.39 -0.46 -2.79
O -0.98 0.14 2.84
H 2.10 1.20 2.13
H 1.47 -0.44 2.35
H 1.98 0.77 -0.05
H -1.04 -0.42 2.05
H 1.11 0.09 -1.96
H 0.29 1.52 3.55
O -0.46 -1.14 0.45
N 0.65 -0.68 -1.49
H -0.38 1.92 1.96
H -0.80 -2.12 -1.65
C 0.01 1.10 2.58
C -0.35 -1.36 -2.29
C 1.26 0.54 1.92
C 0.40 -0.49 -0.15
H 0.14 -1.86 -3.12
H -2.97 0.97 -3.57
C -2.22 0.30 -3.21

Frequencies (harmonic, cm-1): 24, 45, 64, 102, 168, 201, 226, 296, 326, 346, 360, 438, 504, 552, 597, 618, 647, 674, 718, 781, 825, 922, 940, 983, 1052, 1083, 1103, 1137, 1196, 1256, 1263, 1303, 1318, 1383, 1385, 1406, 1473, 1479, 1488, 1510, 1522, 1578, 1748, 2177, 2999, 3043, 3080, 3081, 3108, 3137, 3463, 3612, 3643, 3679
Zero-point energy: 103.0 kcal/mol
Entropy at 298.15 K (vibrations below 60 cm^-1 counted as 60): 436.3 J/(mol K)
Rotational constants (GHz): 2.514, 0.671, 0.613